## Computed bonds broken and formed (gas phase, 298.15 K, bond dissociation enthalpies in kJ/mol, ±2 kJ/mol)

CS(=O)C1CCCCC1 + CCl -> C + O=S(CCl)C1CCCCC1: ΔH -5.9 kJ/mol
  broken: H-C in CS(=O)C1CCCCC1 419.7, C-Cl in CCl 349.7
  formed: H-C in C 438.0, C-Cl in O=S(CCl)C1CCCCC1 337.3

CC#C[SiH2]CC=O + [H][H] -> C + C#C[SiH2]CC=O: ΔH -27.9 kJ/mol
  broken: C-C in CC#C[SiH2]CC=O 526.1, H-H in [H][H] 435.4
  formed: C-H in C 438.0, C-H in C#C[SiH2]CC=O 551.4

CCCOC(=O)CN + OO -> CCCOC(=O)C(N)O + O: ΔH -285.4 kJ/mol
  broken: C-H in CCCOC(=O)CN 338.8, O-O in OO 209.5
  formed: C-O in CCCOC(=O)C(N)O 337.3, H-O in O 496.4